Enthalpies of isomers (calculated, gas phase, 298.15 K)

**C7H9ClS (±0.018 eV)**

isomer	ΔH relative to the lowest isomer listed (eV)
CC(C)c1ccc(Cl)s1	0.136
CC[C@H](Cl)c1cccs1	0.000

**C7H7NO4 (±0.02 eV)**

isomer	ΔH relative to the lowest isomer listed (eV)
O=[N+]([O-])C/C(O)=C/c1ccco1	3.544
N#CCCOC(=O)/C=C/C(=O)O	0.000

**C12H17N5O7 (±0.04 eV)**

isomer	ΔH relative to the lowest isomer listed (eV)
COC(=O)[C@H]1CO[C@H]2[C@H]([N+](=O)[O-])CN[C@]21NCc1ncc(NO)o1	2.037
CC(C)(CCOC(=O)CC(N)=O)c1nc(OCO)nnc1[N+](=O)[O-]	0.000

**C16H18 (±0.011 eV)**

isomer	ΔH relative to the lowest isomer listed (eV)
c1ccc([C@@H]2C=C[C@@H](C3CCC3)C=C2)cc1	0.005
c1ccc([C@@H]2C=C[C@H](C3CCC3)C=C2)cc1	0.000

**C12H13FOS2 (±0.011 eV)**

isomer	ΔH relative to the lowest isomer listed (eV)
C=C[C@H](S/C=C\[S@](C)=O)c1ccc(F)cc1	0.111
C=C[C@H](S/C=C\[S@@](C)=O)c1ccc(F)cc1	0.105
C=C[C@H](S/C=C/[S@](C)=O)c1ccc(F)cc1	0.006
C=C[C@H](S/C=C/[S@@](C)=O)c1ccc(F)cc1	0.000

**C9H16N4O3 (±0.03 eV)**

isomer	ΔH relative to the lowest isomer listed (eV)
CCCO[C@H]1CC[C@@H](NO)Nc2nnoc21	0.595
OCCNCO[C@H]1CCCNc2nonc21	0.000

**C13H14O3 (±0.011 eV)**

isomer	ΔH relative to the lowest isomer listed (eV)
COC(=O)C/C=C\C(=O)Cc1ccccc1	0.011
COC(=O)C/C=C/C(=O)Cc1ccccc1	0.000

**C5H10O2S (±0.008 eV)**

isomer	ΔH relative to the lowest isomer listed (eV)
CS[C@H]1CO[C@@H](O)C1	0.011
CS[C@H]1CO[C@H](O)C1	0.000